**Computed reaction enthalpies from bond strengths (isolated molecules, 298.15 K, bond dissociation enthalpies in kcal/mol, ±0.6 kcal/mol)**

CC(=O)Nc1cccc(OCCN)c1 + C -> COCCN + CC(=O)Nc1ccccc1
Broken: O-C in CC(=O)Nc1cccc(OCCN)c1 102.9, C-H in C 104.7
Formed: O-C in COCCN 83.9, C-H in CC(=O)Nc1ccccc1 112.6
ΔH = 207.6 - 196.5 = 11.1 kcal/mol

CC(C)C1CCCC1c1ccccc1 + Br -> CC(C)Br + c1ccc(C2CCCC2)cc1
Broken: C-C in CC(C)C1CCCC1c1ccccc1 84.0, Br-H in Br 87.2
Formed: C-Br in CC(C)Br 71.2, C-H in c1ccc(C2CCCC2)cc1 96.1
ΔH = 171.2 - 167.3 = 3.9 kcal/mol

CSCCCCCC(C)(C)C + [H][H] -> CCCCCSC + CC(C)C
Broken: C-C in CSCCCCCC(C)(C)C 85.8, H-H in [H][H] 104.1
Formed: C-H in CCCCCSC 101.4, C-H in CC(C)C 96.8
ΔH = 189.9 - 198.2 = -8.3 kcal/mol

CCc1cnc(C(=O)OC)cn1 + OO -> COC(=O)O + CCc1cnc(O)cn1
Broken: C-C in CCc1cnc(C(=O)OC)cn1 100.2, O-O in OO 50.1
Formed: C-O in COC(=O)O 111.9, C-O in CCc1cnc(O)cn1 113.9
ΔH = 150.3 - 225.8 = -75.5 kcal/mol

c1ccc(-c2ccnc(-c3ccccc3)c2)cc1 + ClCl -> Clc1ccccc1 + Clc1ccnc(-c2ccccc2)c1
Broken: C-C in c1ccc(-c2ccnc(-c3ccccc3)c2)cc1 117.8, Cl-Cl in ClCl 57.8
Formed: C-Cl in Clc1ccccc1 96.9, C-Cl in Clc1ccnc(-c2ccccc2)c1 96.2
ΔH = 175.6 - 193.1 = -17.5 kcal/mol